## Bond strengths, calculated (gas phase, 298.15 K, some bonds left out, ±2 kJ/mol)

### CCC(C)CNC(C)=O

bond: radicals formed, bond dissociation enthalpy (kJ/mol)
- N-H: CCC(C)C[N]C(C)=O + [H], 447
- C-H: [CH2]C(CC)CNC(C)=O + [H], 424
- C-H: [CH2]CC(C)CNC(C)=O + [H], 422
- C-H: C[CH]C(C)CNC(C)=O + [H], 415
- C-H: [CH2]C(=O)NCC(C)CC + [H], 412
- C-H: CC[C](C)CNC(C)=O + [H], 409
- C-N: CCC(C)C[NH] + C[C]=O, 403
- C-N: [CH2]C(C)CC + CC([NH])=O, 402
- C-H: CCC(C)[CH]NC(C)=O + [H], 391
- C-C: [CH3] + [CH2]C(C)CNC(C)=O, 373
- C-C: CC[CH]CNC(C)=O + [CH3], 373
- C-C: CCC(C)CN[C]=O + [CH3], 369
- C-C: [CH2]C + C[CH]CNC(C)=O, 367
- C-C: C[CH]CC + [CH2]NC(C)=O, 342

### CCC(C)COC(C)=O

- C-H: [CH2]C(CC)COC(C)=O + [H], 427
- C-H: [CH2]CC(C)COC(C)=O + [H], 422
- C-O: CCC(C)C[O] + C[C]=O, 417
- C-H: C[CH]C(C)COC(C)=O + [H], 412
- C-H: [CH2]C(=O)OCC(C)CC + [H], 412
- C-H: CCC(C)[CH]OC(C)=O + [H], 411
- C-H: CC[C](C)COC(C)=O + [H], 406
- C-C: CCC(C)CO[C]=O + [CH3], 393
- C-O: [CH2]C(C)CC + CC([O])=O, 374
- C-C: CC[CH]COC(C)=O + [CH3], 374
- C-C: [CH3] + [CH2]C(C)COC(C)=O, 373
- C-C: C[CH]CC + [CH2]OC(C)=O, 368
- C-C: [CH2]C + C[CH]COC(C)=O, 367

### CCC(C)CS(C)(=O)=O

- C-H: [CH2]S(=O)(=O)CC(C)CC + [H], 437
- C-H: [CH2]C(CC)CS(C)(=O)=O + [H], 427
- C-H: [CH2]CC(C)CS(C)(=O)=O + [H], 421
- C-H: CCC(C)[CH]S(C)(=O)=O + [H], 416
- C-H: C[CH]C(C)CS(C)(=O)=O + [H], 413
- C-H: CC[C](C)CS(C)(=O)=O + [H], 395
- C-C: C[CH]CC + [CH2]S(C)(=O)=O, 378
- C-C: [CH3] + [CH2]C(C)CS(C)(=O)=O, 374
- C-C: CC[CH]CS(C)(=O)=O + [CH3], 359
- C-C: [CH2]C + C[CH]CS(C)(=O)=O, 354
- C-S: [CH2]C(C)CC + C[S](=O)=O, 300
- C-S: CCC(C)C[S](=O)=O + [CH3], 295

### CCC(C)C[N+](=O)[O-]

- C-H: [CH2]C(CC)C[N+](=O)[O-] + [H], 426
- C-H: [CH2]CC(C)C[N+](=O)[O-] + [H], 422
- C-H: C[CH]C(C)C[N+](=O)[O-] + [H], 414
- C-H: CCC(C)[CH][N+](=O)[O-] + [H], 405
- C-H: CC[C](C)C[N+](=O)[O-] + [H], 403
- C-C: [CH3] + [CH2]C(C)C[N+](=O)[O-], 375
- C-C: C[CH]CC + [CH2][N+](=O)[O-], 374
- C-C: CC[CH]C[N+](=O)[O-] + [CH3], 371
- C-C: [CH2]C + C[CH]C[N+](=O)[O-], 366
- C-N: [CH2]C(C)CC + O=[N+][O-], 262

### CCC(C)ON=O

- C-H: [CH2]C(CC)ON=O + [H], 430
- C-H: [CH2]CC(C)ON=O + [H], 426
- C-H: C[CH]C(C)ON=O + [H], 416
- C-C: [CH3] + [CH2]C(C)ON=O, 381
- C-C: CC[CH]ON=O + [CH3], 372
- C-O: C[CH]CC + [O]N=O, 258
- N-O: CCC(C)[O] + [N]=O, 180

### CCCC(C)C(=O)OC

- C-H: [CH2]C(CCC)C(=O)OC + [H], 427
- C-H: [CH2]CCC(C)C(=O)OC + [H], 425
- C-H: CC[CH]C(C)C(=O)OC + [H], 419
- C-O: CCCC(C)[C]=O + C[O], 419
- C-H: [CH2]OC(=O)C(C)CCC + [H], 415
- C-H: C[CH]CC(C)C(=O)OC + [H], 414
- C-C: C[CH]CCC + CO[C]=O, 387
- C-H: CCC[C](C)C(=O)OC + [H], 379
- C-C: [CH3] + [CH2]CC(C)C(=O)OC, 375
- C-C: [CH2]C + [CH2]C(C)C(=O)OC, 374
- C-O: CCCC(C)C([O])=O + [CH3], 366
- C-C: CCC[CH]C(=O)OC + [CH3], 348
- C-C: [CH2]CC + C[CH]C(=O)OC, 344